Calculated acidities of C#COc1cc(F)ns1 (gas phase, 298.15 K, machine-learned potential, ±2 kJ/mol)

ion formed	atom	deprotonation enthalpy (kJ/mol)
[C-]#COc1cc(F)ns1	C	1501.2